Conformers, calculated (gas phase, atoms numbered as in the SMILES, hydrogens last, from a machine-learned potential, ±0.4 kJ/mol)

**O=C(CC(F)(F)F)Nc1cccc(C(=O)O)c1**

conformer	shape	relative energy (kJ/mol)
1	O1-C2-C3-C4 123°; C2-C3-C4-F5 69°; O1-C2-N8-C9 -1°; C2-N8-C9-C10 -2°; C12-C13-C14-O15 180°	0.00
2	O1-C2-C3-C4 125°; C2-C3-C4-F5 -171°; O1-C2-N8-C9 -1°; C2-N8-C9-C10 -1°; C12-C13-C14-O15 0°	1.10
3	O1-C2-C3-C4 -128°; C2-C3-C4-F5 -69°; O1-C2-N8-C9 3°; C2-N8-C9-C10 179°; C12-C13-C14-O15 -179°	4.69
4	O1-C2-C3-C4 -1°; C2-C3-C4-F5 -180°; O1-C2-N8-C9 0°; C2-N8-C9-C10 0°; C12-C13-C14-O15 -180°	8.22
5	O1-C2-C3-C4 1°; C2-C3-C4-F5 61°; O1-C2-N8-C9 0°; C2-N8-C9-C10 -1°; C12-C13-C14-O15 0°	9.93

**C[C@H](NO)C(C)(C)[C@H](C#N)[C@]1(Cl)C[C@@H](B(O)O)NC[C@@]1(F)Cl**

conformer	shape	relative energy (kJ/mol)
1	C1-C2-N3-O4 166°; C2-N3-O4-H28 135°; C1-C2-C5-C6 79°; C2-C5-C8-C9 -160°; C5-C8-C11-Cl12 76°; C8 on C11 axial; Cl12 on C11 equatorial; B15 on C14 equatorial; F21 on C20 equatorial; Cl22 on C20 axial; hydrogen bond O17-H···N18 2.27 Å	0.00
2	C1-C2-N3-O4 -35°; C2-N3-O4-H28 -126°; C1-C2-C5-C6 -45°; C2-C5-C8-C9 -156°; C5-C8-C11-Cl12 -172°; C8 on C11 equatorial; Cl12 on C11 axial; B15 on C14 axial; F21 on C20 axial; Cl22 on C20 equatorial	10.28
3	C1-C2-N3-O4 157°; C2-N3-O4-H28 -128°; C1-C2-C5-C6 -73°; C2-C5-C8-C9 -80°; C5-C8-C11-Cl12 47°; C8 on C11 equatorial; Cl12 on C11 axial; B15 on C14 axial; F21 on C20 axial; Cl22 on C20 equatorial; hydrogen bond O16-H···N18 2.24 Å	12.60
4	C1-C2-N3-O4 63°; C2-N3-O4-H28 -120°; C1-C2-C5-C6 -174°; C2-C5-C8-C9 -76°; C5-C8-C11-Cl12 -60°; C8 on C11 equatorial; Cl12 on C11 axial; B15 on C14 axial; F21 on C20 axial; Cl22 on C20 equatorial	27.33
5	C1-C2-N3-O4 62°; C2-N3-O4-H28 -119°; C1-C2-C5-C6 -174°; C2-C5-C8-C9 -81°; C5-C8-C11-Cl12 50°; C8 on C11 equatorial; Cl12 on C11 axial; B15 on C14 axial; F21 on C20 axial; Cl22 on C20 equatorial	30.45

**C[C@H](NO)C(C)(C)[C@H](C#N)[C@@]1(Cl)C[C@H](B(O)O)NC[C@]1(F)Cl**

conformer	shape	relative energy (kJ/mol)
1	C1-C2-N3-O4 63°; C2-N3-O4-H28 -123°; C1-C2-C5-C6 48°; C2-C5-C8-C9 -69°; C5-C8-C11-Cl12 -74°; C8 on C11 axial; Cl12 on C11 equatorial; B15 on C14 equatorial; F21 on C20 equatorial; Cl22 on C20 axial; hydrogen bond O16-H···N18 2.27 Å	0.00
2	C1-C2-N3-O4 65°; C2-N3-O4-H28 121°; C1-C2-C5-C6 -168°; C2-C5-C8-C9 -59°; C5-C8-C11-Cl12 -72°	37.99
3	C1-C2-N3-O4 -53°; C2-N3-O4-H28 -134°; C1-C2-C5-C6 36°; C2-C5-C8-C9 -176°; C5-C8-C11-Cl12 -71°; C8 on C11 axial; Cl12 on C11 equatorial; B15 on C14 equatorial; F21 on C20 equatorial; Cl22 on C20 axial	44.12
4	C1-C2-N3-O4 -36°; C2-N3-O4-H28 -131°; C1-C2-C5-C6 -166°; C2-C5-C8-C9 -59°; C5-C8-C11-Cl12 172°; hydrogen bond O16-H···N18 2.26 Å	47.05

**NC(=O)[C@H]1CCC=C[C@H]1C(F)F**

conformer	shape	relative energy (kJ/mol)
1	H13-N1-C2-O3 -168°; N1-C2-C4-C5 79°; C8-C9-C10-F11 178°	0.00
2	H13-N1-C2-O3 172°; N1-C2-C4-C5 -6°; C8-C9-C10-F11 -54°	2.48
3	H13-N1-C2-O3 178°; N1-C2-C4-C5 156°; C8-C9-C10-F11 -179°	3.46
4	H13-N1-C2-O3 -9°; N1-C2-C4-C5 -94°; C8-C9-C10-F11 -174°	4.77
5	H13-N1-C2-O3 -167°; N1-C2-C4-C5 151°; C8-C9-C10-F11 -160°	5.48

**NC(=O)[C@H]1CCC=C[C@@H]1C(F)F**

conformer	shape	relative energy (kJ/mol)
1	H13-N1-C2-O3 3°; N1-C2-C4-C5 93°; C8-C9-C10-F11 57°	0.00
2	H13-N1-C2-O3 -12°; N1-C2-C4-C5 108°; C8-C9-C10-F11 179°	1.89
3	H13-N1-C2-O3 -167°; N1-C2-C4-C5 62°; C8-C9-C10-F11 -70°	7.21
4	H13-N1-C2-O3 8°; N1-C2-C4-C5 175°; C8-C9-C10-F11 172°	7.37

**COc1ccc(C[N+](=O)[O-])cc1**

conformer	shape	relative energy (kJ/mol)
1	C1-O2-C3-C4 179°; C5-C6-C7-N8 -87°; C6-C7-N8-O9 87°	0.00
2	C1-O2-C3-C4 -2°; C5-C6-C7-N8 81°; C6-C7-N8-O9 89°	0.23